Enthalpies of isomers, computed (gas phase, 298.15 K, machine-learned potential, ±0.2 kcal/mol)

**C6H10O**

| isomer | enthalpy above the lowest of these (kcal/mol) |
| --- | --- |
| C=CC/C=C/OC | 0.0 |
| C=CC/C=C\OC | 1.4 |

**C8H13N**

| isomer | enthalpy above the lowest of these (kcal/mol) |
| --- | --- |
| CC#C/C=C(\C)N(C)C | 0.0 |
| CC#C/C=C(/C)N(C)C | 3.1 |

**C12H15F3N2**

| isomer | enthalpy above the lowest of these (kcal/mol) |
| --- | --- |
| CN(C)[C@@H]1NC[C@H](C(F)(F)F)c2ccccc21 | 0.0 |
| CN(C)[C@@H]1NC[C@@H](C(F)(F)F)c2ccccc21 | 1.0 |

**C10H18N6O2**

| isomer | enthalpy above the lowest of these (kcal/mol) |
| --- | --- |
| CN[C@@]1(N)CCC[C@@H]1/N=N/c1nnoc1CCO | 0.0 |
| CN[C@@]1(N)CCC[C@H]1/N=N/c1nnoc1CCO | 1.2 |

**C17H22N2O**

| isomer | enthalpy above the lowest of these (kcal/mol) |
| --- | --- |
| C(=C\[C@@]12CCO[C@@H]1CCN2)/c1cccc2c1CNCC2 | 0.0 |
| C(=C/[C@@]12CCO[C@@H]1CCN2)/c1cccc2c1CNCC2 | 2.3 |
| C(=C\[C@@]12CCO[C@H]1CCN2)/c1cccc2c1CNCC2 | 15.6 |
| C(=C/[C@@]12CCO[C@H]1CCN2)/c1cccc2c1CNCC2 | 16.5 |

**C7H13NO3**

| isomer | enthalpy above the lowest of these (kcal/mol) |
| --- | --- |
| CC(=O)OCO/C=C/N(C)C | 0.0 |
| CC(=O)OCO/C=C\N(C)C | 0.6 |

**C8H9Cl**

| isomer | enthalpy above the lowest of these (kcal/mol) |
| --- | --- |
| C#CC/C=C/C(=C)CCl | 0.0 |
| C#CC/C=C\C(=C)CCl | 3.2 |

**C8H17N2OP**

| isomer | enthalpy above the lowest of these (kcal/mol) |
| --- | --- |
| CP(C)[C@@H]1CNC[C@H]1CC(N)=O | 0.0 |
| CP(C)[C@@H]1CNC[C@@H]1CC(N)=O | 1.3 |